# Bond dissociation enthalpy by substituent, calculated (gas phase, 298.15 K, ±0.5 kcal/mol)

substituent	molecule	product	bond dissociation enthalpy (kcal/mol)
H	NCc1c[nH]c2ccccc12	NCc1c[nH]c2[c]cccc12 + [H]	113.3
aminomethyl	NCc1ccc2c(CN)c[nH]c2c1	NCc1[c]c2[nH]cc(CN)c2cc1 + [H]	113.4
acetoxy	CC(=O)Oc1ccc2c(CN)c[nH]c2c1	CC(=O)Oc1[c]c2[nH]cc(CN)c2cc1 + [H]	113.8
amino	NCc1c[nH]c2cc(N)ccc12	NCc1c[nH]c2[c]c(N)ccc12 + [H]	114.2
methoxycarbonyl	COC(=O)c1ccc2c(CN)c[nH]c2c1	COC(=O)c1[c]c2[nH]cc(CN)c2cc1 + [H]	114.5
ethynyl	C#Cc1ccc2c(CN)c[nH]c2c1	C#Cc1[c]c2[nH]cc(CN)c2cc1 + [H]	114.6
methylsulfonyl	CS(=O)(=O)c1ccc2c(CN)c[nH]c2c1	CS(=O)(=O)c1[c]c2[nH]cc(CN)c2cc1 + [H]	115.4
nitro	NCc1c[nH]c2cc([N+](=O)[O-])ccc12	NCc1c[nH]c2[c]c([N+](=O)[O-])ccc12 + [H]	116.1

substituent	molecule	product	bond dissociation enthalpy (kcal/mol)
methyl	CN1CCOC(O)C1	CN1C[CH]OC(O)C1 + [H]	96.6
dimethylamino	CN(C)N1CCOC(O)C1	CN(C)N1C[CH]OC(O)C1 + [H]	96.9
fluoro	OC1CN(F)CCO1	OC1CN(F)C[CH]O1 + [H]	97.0
trifluoromethyl	OC1CN(C(F)(F)F)CCO1	OC1CN(C(F)(F)F)C[CH]O1 + [H]	97.0
vinyl	C=CN1CCOC(O)C1	C=CN1C[CH]OC(O)C1 + [H]	97.3
methylsulfonyl	CS(=O)(=O)N1CCOC(O)C1	CS(=O)(=O)N1C[CH]OC(O)C1 + [H]	97.4
nitro	O=[N+]([O-])N1CCOC(O)C1	O=[N+]([O-])N1C[CH]OC(O)C1 + [H]	98.1
mercapto	OC1CN(S)CCO1	OC1CN(S)C[CH]O1 + [H]	98.9

substituent	molecule	product	bond dissociation enthalpy (kcal/mol)
ethynyl	C#CCC#CCN	C#C[CH2] + [C]#CCN	110.0
phenyl	NCC#CCc1ccccc1	[C]#CCN + [CH2]c1ccccc1	110.7
methylthio	CSCC#CCN	[CH2]SC + [C]#CCN	115.5
formyl	NCC#CCC=O	[C]#CCN + [CH2]C=O	115.8
mercapto	NCC#CCS	[C]#CCN + [CH2]S	116.0
carboxy	NCC#CCC(=O)O	[C]#CCN + [CH2]C(=O)O	118.1
bromo	NCC#CCBr	[C]#CCN + [CH2]Br	121.4
ethyl	CCCC#CCN	[CH2]CC + [C]#CCN	124.1